# Calculated conformers (isolated molecules, atoms numbered as in the SMILES, hydrogens last, machine-learned potential, ±0.1 kcal/mol)

## CS(=O)(=O)/C=N\C(=O)Cc1ccncc1

conformer: shape | relative energy (kcal/mol)
1: C1-S2-C5-N6 -82°; C5-N6-C7-O8 79°; N6-C7-C9-C10 176°; C7-C9-C10-C11 -77° | 0.00
2: C1-S2-C5-N6 -82°; C5-N6-C7-O8 79°; N6-C7-C9-C10 170°; C7-C9-C10-C11 -90° | 0.03
3: C1-S2-C5-N6 85°; C5-N6-C7-O8 -79°; N6-C7-C9-C10 -7°; C7-C9-C10-C11 -89° | 0.19
4: C1-S2-C5-N6 84°; C5-N6-C7-O8 -80°; N6-C7-C9-C10 89°; C7-C9-C10-C11 65° | 0.92

## CC(=O)N[C@@](C)(N)O

1: C1-C2-N4-C5 -176°; C2-N4-C5-C6 74°; N4-C5-N7-H16 -165°; N4-C5-O8-H18 51°; hydrogen bond O8-H···O3 1.92 Å | 0.00
2: C1-C2-N4-C5 -174°; C2-N4-C5-C6 73°; N4-C5-N7-H16 -166°; N4-C5-O8-H18 51°; hydrogen bond O8-H···O3 1.93 Å | 0.07
3: C1-C2-N4-C5 177°; C2-N4-C5-C6 171°; N4-C5-N7-H16 175°; N4-C5-O8-H18 -56°; hydrogen bond O8-H···O3 2.01 Å | 1.31
4: C1-C2-N4-C5 179°; C2-N4-C5-C6 -67°; N4-C5-N7-H16 48°; N4-C5-O8-H18 -164° | 2.60
5: C1-C2-N4-C5 -175°; C2-N4-C5-C6 171°; N4-C5-N7-H16 -58°; N4-C5-O8-H18 -58°; hydrogen bond O8-H···O3 2.06 Å | 3.36

## O=C(O)c1cc(C(F)F)no1

1: O1-C2-O3-H12 0°; O1-C2-C4-C5 0°; C5-C6-C7-F8 59° | 0.00
2: O1-C2-O3-H12 0°; O1-C2-C4-C5 180°; C5-C6-C7-F8 59° | 0.25
3: O1-C2-O3-H12 -180°; O1-C2-C4-C5 0°; C5-C6-C7-F8 59° | 2.19
4: O1-C2-O3-H12 180°; O1-C2-C4-C5 179°; C5-C6-C7-F8 58° | 6.44